Computed reaction thermochemistry (isolated molecules, 298.15 K, ±0.8 kcal/mol)

reaction	ΔH (kcal/mol)	Gibbs energy of reaction (kcal/mol)
ClCOCOCOc1ccccc1 + Cl = COCOCOc1ccccc1 + ClCl	32.3	31.5
COCOC(Cl)Oc1ccccc1 + Cl = COCOCOc1ccccc1 + ClCl	30.6	30.2